# Conformers (computed, isolated molecules, atoms numbered as in the SMILES, hydrogens last, ±0.4 kJ/mol)

## CN(C)N(C(=O)O)C(F)F

conformer: shape | relative energy (kJ/mol)
1: C1-N2-N4-C5 113°; N2-N4-C5-O6 -176°; N4-C5-O7-H17 -3°; N2-N4-C8-F9 -49° | 0.0
2: C1-N2-N4-C5 -65°; N2-N4-C5-O6 0°; N4-C5-O7-H17 -180°; N2-N4-C8-F9 -59° | 1.6
3: C1-N2-N4-C5 -66°; N2-N4-C5-O6 180°; N4-C5-O7-H17 180°; N2-N4-C8-F9 59° | 2.9
4: C1-N2-N4-C5 108°; N2-N4-C5-O6 176°; N4-C5-O7-H17 -180°; N2-N4-C8-F9 43° | 13.6
5: C1-N2-N4-C5 -66°; N2-N4-C5-O6 -179°; N4-C5-O7-H17 180°; N2-N4-C8-F9 -121° | 19.4

## CC(C)/C(=C\C1CC1)C1CC1

1: C1-C2-C4-C5 127°; C4-C5-C6-C7 -148°; C2-C4-C9-C10 -85° | 0.0
2: C1-C2-C4-C5 -132°; C4-C5-C6-C7 -155°; C2-C4-C9-C10 85° | 0.0
3: C1-C2-C4-C5 62°; C4-C5-C6-C7 147°; C2-C4-C9-C10 -153° | 1.3
4: C1-C2-C4-C5 39°; C4-C5-C6-C7 81°; C2-C4-C9-C10 86° | 9.9
5: C1-C2-C4-C5 133°; C4-C5-C6-C7 -46°; C2-C4-C9-C10 -155° | 11.0

## CC(C)c1nc(C(=O)O)c[nH]1

1: C1-C2-C4-N5 62°; N5-C6-C7-O8 -180°; C6-C7-O9-H19 0°; hydrogen bond O9-H···N5 2.09 Å | 0.0
2: C1-C2-C4-N5 -118°; N5-C6-C7-O8 180°; C6-C7-O9-H19 0°; hydrogen bond O9-H···N5 2.09 Å | 0.9
3: C1-C2-C4-N5 -62°; N5-C6-C7-O8 -180°; C6-C7-O9-H19 180° | 9.0
4: C1-C2-C4-N5 -117°; N5-C6-C7-O8 -180°; C6-C7-O9-H19 -180° | 10.2
5: C1-C2-C4-N5 118°; N5-C6-C7-O8 0°; C6-C7-O9-H19 -180° | 12.7

## CC(=O)Oc1c[nH]c2cc(C(N)=O)ccc12

1: C1-C2-O4-C5 180°; C2-O4-C5-C6 -3°; C9-C10-C11-N12 163°; C10-C11-N12-H23 -171° | 0.0
2: C1-C2-O4-C5 -178°; C2-O4-C5-C6 -1°; C9-C10-C11-N12 21°; C10-C11-N12-H23 171° | 3.4
3: C1-C2-O4-C5 178°; C2-O4-C5-C6 118°; C9-C10-C11-N12 164°; C10-C11-N12-H23 -171° | 6.6
4: C1-C2-O4-C5 179°; C2-O4-C5-C6 118°; C9-C10-C11-N12 -24°; C10-C11-N12-H23 -171° | 10.0
5: C1-C2-O4-C5 -6°; C2-O4-C5-C6 105°; C9-C10-C11-N12 162°; C10-C11-N12-H23 -21° | 19.7

## CC(=O)OC[C@@H](O)CS(C)(=O)=O

1: C1-C2-O4-C5 -173°; C2-O4-C5-C6 -75°; O4-C5-C6-O7 94°; C5-C6-O7-H19 -42°; C5-C6-C8-S9 -60°; hydrogen bond O7-H···O3 1.86 Å | 0.0
2: C1-C2-O4-C5 173°; C2-O4-C5-C6 73°; O4-C5-C6-O7 -91°; C5-C6-O7-H19 39°; C5-C6-C8-S9 159°; hydrogen bond O7-H···O3 1.87 Å | 1.0
3: C1-C2-O4-C5 -175°; C2-O4-C5-C6 -75°; O4-C5-C6-O7 91°; C5-C6-O7-H19 -40°; C5-C6-C8-S9 169°; hydrogen bond O7-H···O3 1.85 Å | 2.0
4: C1-C2-O4-C5 179°; C2-O4-C5-C6 180°; O4-C5-C6-O7 59°; C5-C6-O7-H19 -56°; C5-C6-C8-S9 167° | 4.4
5: C1-C2-O4-C5 -179°; C2-O4-C5-C6 178°; O4-C5-C6-O7 -71°; C5-C6-O7-H19 178°; C5-C6-C8-S9 165°; hydrogen bond O7-H···O11 2.03 Å | 5.0

## CN(Nc1cncnn1)[C@@H](CO)C(C)(C)C

1: C1-N2-N3-C4 85°; N2-N3-C4-C5 21°; C1-N2-C10-C11 97°; N2-C10-C11-O12 -48°; C10-C11-O12-H26 -77°; hydrogen bond N3-H···O12 2.25 Å | 0.0
2: C1-N2-N3-C4 -85°; N2-N3-C4-C5 -24°; C1-N2-C10-C11 -37°; N2-C10-C11-O12 -53°; C10-C11-O12-H26 -77° | 5.4
3: C1-N2-N3-C4 -139°; N2-N3-C4-C5 31°; C1-N2-C10-C11 -46°; N2-C10-C11-O12 -59°; C10-C11-O12-H26 179°; hydrogen bond N3-H···O12 2.11 Å | 5.5
4: C1-N2-N3-C4 -150°; N2-N3-C4-C5 40°; C1-N2-C10-C11 -40°; N2-C10-C11-O12 -55°; C10-C11-O12-H26 -84°; hydrogen bond N3-H···O12 2.20 Å | 6.7
5: C1-N2-N3-C4 88°; N2-N3-C4-C5 28°; C1-N2-C10-C11 80°; N2-C10-C11-O12 -142°; C10-C11-O12-H26 -174° | 10.6